Calculated reaction energies (gas phase, 298.15 K, ±3 kJ/mol)

| reaction | type | ΔH (kJ/mol) |
| --- | --- | --- |
| N#CC(O)(CCCl)C(=O)O + chlorine, ClCl → N#CC(O)(C(=O)O)C(Cl)CCl + hydrogen chloride, Cl | chlorination of a saturated carbon | -104.8 |
| O=CCC(CC(=O)O)C(F)(F)F + hydroxylamine, NO → O=C(O)CC(CC=NO)C(F)(F)F + water, O | oxime formation | -54.5 |
| CC(CO)C(=O)O + methanol, CO → COC(=O)C(C)CO + water, O | esterification with methanol | -21.1 |
| N#Cc1ccc(C(O)CC(=O)CBr)cc1 → N#Cc1ccc(C=CC(=O)CBr)cc1 + water, O | loss of water | 34.9 |
| COC(NC(=O)c1ccccc1)C(N)=O + chlorine, ClCl → NC(=O)C(NC(=O)c1ccccc1)OCCl + hydrogen chloride, Cl | chlorination of a saturated carbon | -136.9 |